# Bonds broken and formed, computed (gas phase, 298.15 K, bond dissociation enthalpies in kJ/mol, from a machine-learned potential, ±2 kJ/mol)

CCCN(C=O)CSC + OO -> CCCN(CSC)C(=O)O + O; broken C-H in CCCN(C=O)CSC 395, O-O in OO 210; formed C-O in CCCN(CSC)C(=O)O 451, H-O in O 496; ΔH 605 - 947 = -342 kJ/mol

CN(C=O)CC(F)(F)F + ClCl -> Cl + CN(C=O)C(Cl)C(F)(F)F; broken H-C in CN(C=O)CC(F)(F)F 396, Cl-Cl in ClCl 242; formed H-Cl in Cl 431, C-Cl in CN(C=O)C(Cl)C(F)(F)F 315; ΔH 638 - 746 = -108 kJ/mol